Acidities (calculated, gas phase, 298.15 K, ±0.02 eV):

C#CCc1cccc(C(=O)OO)c1

ion formed	atom	deprotonation enthalpy (eV)
C#CCc1cccc(C(=O)O[O-])c1	O	15.389
[C-]#CCc1cccc(C(=O)OO)c1	C	16.011

C#CCc1cccc(C(F)F)c1

ion formed	atom	deprotonation enthalpy (eV)
[C-]#CCc1cccc(C(F)F)c1	C	16.045